## Proton affinity by substituent, computed (isolated molecules, 298.15 K, ±0.5 kcal/mol)

substituent: molecule, product, proton affinity (kcal/mol)
- cyano: CC(=O)c1cccc(C#N)c1, CC(=[OH+])c1cccc(C#N)c1, 195.5
- trifluoromethyl: CC(=O)c1cccc(C(F)(F)F)c1, CC(=[OH+])c1cccc(C(F)(F)F)c1, 198.3
- formyl: CC(=O)c1cccc(C=O)c1, CC(=[OH+])c1cccc(C=O)c1, 200.5
- fluoro: CC(=O)c1cccc(F)c1, CC(=[OH+])c1cccc(F)c1, 200.7
- acetyl: CC(=O)c1cccc(C(C)=O)c1, CC(=O)c1cccc(C(C)=[OH+])c1, 202.3
- hydroxy: CC(=O)c1cccc(O)c1, CC(=[OH+])c1cccc(O)c1, 204.6
- methylthio: CSc1cccc(C(C)=O)c1, CSc1cccc(C(C)=[OH+])c1, 205.7
- vinyl: C=Cc1cccc(C(C)=O)c1, C=Cc1cccc(C(C)=[OH+])c1, 205.8
- methyl: CC(=O)c1cccc(C)c1, CC(=[OH+])c1cccc(C)c1, 207.0
- ethyl: CCc1cccc(C(C)=O)c1, CCc1cccc(C(C)=[OH+])c1, 207.3
- cyclopropyl: CC(=O)c1cccc(C2CC2)c1, CC(=[OH+])c1cccc(C2CC2)c1, 207.8
- aminomethyl: CC(=O)c1cccc(CN)c1, CC(=[OH+])c1cccc(CN)c1, 209.3